## Bond lengths and angles (computed, gas phase, atoms numbered as in the SMILES, hydrogens last)

### CC(C)(C)CC(=S)CC#N

| bond | length (Å) |
| --- | --- |
| C1-C2 | 1.528 |
| C2-C3 | 1.527 |
| C2-C4 | 1.525 |
| C2-C5 | 1.552 |
| C5-C6 | 1.501 |
| C6=S7 | 1.622 |
| C6-C8 | 1.524 |
| C8-C9 | 1.462 |
| C9#N10 | 1.156 |

| angle | value (degrees) |
| --- | --- |
| C1-C2-C3 | 109.0 |
| C1-C2-C4 | 109.3 |
| C1-C2-C5 | 106.3 |
| C3-C2-C4 | 109.6 |
| C3-C2-C5 | 111.9 |
| C4-C2-C5 | 110.7 |
| C2-C5-C6 | 115.8 |
| C5-C6-S7 | 123.0 |
| C5-C6-C8 | 118.3 |
| S7-C6-C8 | 118.6 |
| C6-C8-C9 | 114.0 |
| C8-C9-N10 | 178.9 |

### CC(C)(C)CC(=S)c1ccc([N+](=O)[O-])cc1

| bond | length (Å) |
| --- | --- |
| C1-C2 | 1.527 |
| C2-C3 | 1.528 |
| C2-C4 | 1.526 |
| C2-C5 | 1.552 |
| C5-C6 | 1.504 |
| C6=S7 | 1.631 |
| C6-C8 | 1.485 |
| C8:C9 | 1.401 |
| C9:C10 | 1.385 |
| C10:C11 | 1.387 |
| C11-N12 | 1.469 |
| N12=O13 | 1.222 |
| N12-O14 | 1.222 |
| C11:C15 | 1.384 |
| C15:C16 | 1.388 |
| C16:C8 | 1.400 |

| angle | value (degrees) |
| --- | --- |
| C1-C2-C3 | 108.9 |
| C1-C2-C4 | 109.6 |
| C1-C2-C5 | 112.0 |
| C3-C2-C4 | 109.2 |
| C3-C2-C5 | 106.4 |
| C4-C2-C5 | 110.7 |
| C2-C5-C6 | 115.1 |
| C5-C6-S7 | 120.8 |
| C5-C6-C8 | 118.7 |
| S7-C6-C8 | 120.5 |
| C6-C8-C9 | 120.0 |
| C6-C8-C16 | 121.2 |
| C9-C8-C16 | 118.8 |
| C8-C9-C10 | 121.0 |